# Proton affinities, calculated (gas phase, 298.15 K, machine-learned potential, ±0.02 eV)

## NCc1csc(CN)n1

| ion formed | atom | proton affinity (eV) |
| --- | --- | --- |
| NCc1csc(CN)[nH+]1 | N | 10.094 |
| NCc1nc(C[NH3+])cs1 | N | 9.861 |
| NCc1csc(C[NH3+])n1 | N | 9.668 |

## C#Cc1cccc(C(=O)CCc2ccccc2)c1

| ion formed | atom | proton affinity (eV) |
| --- | --- | --- |
| C#Cc1cccc(C(=[OH+])CCc2ccccc2)c1 | O | 9.155 |

## CS(=O)(=O)c1cncc(O)c1

| ion formed | atom | proton affinity (eV) |
| --- | --- | --- |
| CS(=O)(=O)c1c[nH+]cc(O)c1 | N | 9.315 |
| CS(=O)(=[OH+])c1cncc(O)c1 | O | 8.387 |
| CS(=O)(=O)c1cncc([OH2+])c1 | O | 7.127 |

## CSC(C)(C)CC(=O)O

| ion formed | atom | proton affinity (eV) |
| --- | --- | --- |
| C[SH+]C(C)(C)CC(=O)O | S | 9.127 |
| CSC(C)(C)CC(O)=[OH+] | O | 9.046 |

## CCc1occc1N=Cc1ccccc1

| ion formed | atom | proton affinity (eV) |
| --- | --- | --- |
| CCc1occc1[NH+]=Cc1ccccc1 | N | 9.828 |